Conformers, calculated (gas phase, atoms numbered as in the SMILES, hydrogens last, ±0.4 kJ/mol):

**C=CC[C@@H]1C=C1C(N)=O**

conformer: shape, energy above the lowest (kJ/mol)
1: C1-C2-C3-C4 -116°; C2-C3-C4-C5 147°; C5-C6-C7-N8 -165°; C6-C7-N8-H17 174°, 0.0
2: C1-C2-C3-C4 108°; C2-C3-C4-C5 141°; C5-C6-C7-N8 175°; C6-C7-N8-H17 -175°, 5.1
3: C1-C2-C3-C4 120°; C2-C3-C4-C5 145°; C5-C6-C7-N8 27°; C6-C7-N8-H17 2°, 6.1
4: C1-C2-C3-C4 -118°; C2-C3-C4-C5 -86°; C5-C6-C7-N8 179°; C6-C7-N8-H17 -4°, 7.0
5: C1-C2-C3-C4 3°; C2-C3-C4-C5 -85°; C5-C6-C7-N8 -180°; C6-C7-N8-H17 -176°, 7.7

**Nc1nsc(NB(O)O)n1**

1: H11-N1-C2-N3 155°; S4-C5-N6-B7 178°; C5-N6-B7-O8 -180°; N6-B7-O8-H14 180°; N6-B7-O9-H15 0°; hydrogen bond O9-H···N10 1.92 Å, 0.0
2: H11-N1-C2-N3 -21°; S4-C5-N6-B7 0°; C5-N6-B7-O8 0°; N6-B7-O8-H14 180°; N6-B7-O9-H15 179°, 26.6

**O=C(N[C@@H]1CCCNC1)c1cc(O)ncn1**

1: O1-C2-N3-C4 2°; C2-N3-C4-C5 -158°; O1-C2-C10-C11 1°; C11-C12-O13-H29 -180°; N3 on C4 equatorial, 0.0
2: O1-C2-N3-C4 -2°; C2-N3-C4-C5 -80°; O1-C2-C10-C11 -3°; C11-C12-O13-H29 180°; N3 on C4 axial, 5.6
3: O1-C2-N3-C4 1°; C2-N3-C4-C5 61°; O1-C2-C10-C11 1°; C11-C12-O13-H29 180°; N3 on C4 equatorial; hydrogen bond N3-H···N16 2.16 Å, 5.6
4: O1-C2-N3-C4 1°; C2-N3-C4-C5 -157°; O1-C2-C10-C11 1°; C11-C12-O13-H29 0°; N3 on C4 equatorial, 16.5
5: O1-C2-N3-C4 -1°; C2-N3-C4-C5 -159°; O1-C2-C10-C11 1°; C11-C12-O13-H29 0°; N3 on C4 axial, 19.6